Conformers, calculated (isolated molecules, atoms numbered as in the SMILES, hydrogens last, ±0.004 eV):

C=CC/C=C\C(=O)CBr

conformer,shape,energy above the lowest (eV)
1,C1-C2-C3-C4 -115°; C2-C3-C4-C5 -92°; C4-C5-C6-O7 16°; C5-C6-C8-Br9 61°,0.000
2,C1-C2-C3-C4 -113°; C2-C3-C4-C5 -90°; C4-C5-C6-O7 15°; C5-C6-C8-Br9 -68°,0.003
3,C1-C2-C3-C4 15°; C2-C3-C4-C5 -121°; C4-C5-C6-O7 -14°; C5-C6-C8-Br9 -61°,0.027

NC[C@H]1C(=O)OC[C@@H]1CF

conformer,shape,energy above the lowest (eV)
1,H11-N1-C2-C3 76°; N1-C2-C3-C4 -57°; C7-C8-C9-F10 -61°,0.000
2,H11-N1-C2-C3 -69°; N1-C2-C3-C4 179°; C7-C8-C9-F10 -63°,0.055
3,H11-N1-C2-C3 178°; N1-C2-C3-C4 72°; C7-C8-C9-F10 62°,0.057
4,H11-N1-C2-C3 61°; N1-C2-C3-C4 -55°; C7-C8-C9-F10 -61°,0.083
5,H11-N1-C2-C3 176°; N1-C2-C3-C4 71°; C7-C8-C9-F10 177°,0.087

NN[C@H]1CCNCO1

conformer,shape,energy above the lowest (eV)
1,H9-N1-N2-C3 -86°; N1-N2-C3-C4 -176°; N2 on C3 equatorial,0.000
2,H9-N1-N2-C3 78°; N1-N2-C3-C4 175°; N2 on C3 equatorial,0.036
3,H9-N1-N2-C3 -30°; N1-N2-C3-C4 -69°; N2 on C3 equatorial,0.046
4,H9-N1-N2-C3 161°; N1-N2-C3-C4 -62°; N2 on C3 equatorial,0.066
5,H9-N1-N2-C3 -33°; N1-N2-C3-C4 169°; N2 on C3 axial,0.126

NCC/C=N/CO

conformer,shape,energy above the lowest (eV)
1,H8-N1-C2-C3 170°; N1-C2-C3-C4 68°; C2-C3-C4-N5 -1°; C4-N5-C6-O7 -125°; N5-C6-O7-H17 -50°,0.000
2,H8-N1-C2-C3 58°; N1-C2-C3-C4 -66°; C2-C3-C4-N5 -3°; C4-N5-C6-O7 -127°; N5-C6-O7-H17 -53°,0.024
3,H8-N1-C2-C3 -56°; N1-C2-C3-C4 66°; C2-C3-C4-N5 -106°; C4-N5-C6-O7 -125°; N5-C6-O7-H17 -52°,0.049
4,H8-N1-C2-C3 60°; N1-C2-C3-C4 57°; C2-C3-C4-N5 -132°; C4-N5-C6-O7 126°; N5-C6-O7-H17 46°,0.064
5,H8-N1-C2-C3 -174°; N1-C2-C3-C4 63°; C2-C3-C4-N5 120°; C4-N5-C6-O7 -127°; N5-C6-O7-H17 -46°,0.065

Cc1ccc(C#CCCc2ccccc2)cc1

conformer,shape,energy above the lowest (eV)
1,C7-C8-C9-C10 61°; C8-C9-C10-C11 -90°,0.000
2,C7-C8-C9-C10 60°; C8-C9-C10-C11 81°,0.001
3,C7-C8-C9-C10 61°; C8-C9-C10-C11 82°,0.001
4,C7-C8-C9-C10 180°; C8-C9-C10-C11 -89°,0.021

CC[C@H]1CCC[C@H](C#N)C1

conformer,shape,energy above the lowest (eV)
1,C1-C2-C3-C4 174°; C2 on C3 axial; C8 on C7 equatorial,0.000
2,C1-C2-C3-C4 63°; C2 on C3 axial; C8 on C7 equatorial,0.000
3,C1-C2-C3-C4 -70°; C2 on C3 axial; C8 on C7 equatorial,0.166
4,C1-C2-C3-C4 178°,0.186
5,C1-C2-C3-C4 169°,0.187